Calculated bond strengths of NC(=O)c1cocc1Br (gas phase, 298.15 K, ±2 kJ/mol)

bond	radicals formed	bond dissociation enthalpy (kJ/mol)
C-Br	NC(=O)c1[c]coc1 + [Br] (bromine atom)	360.1
C-N	[NH2] (amino radical) + O=[C]c1cocc1Br	418.0
C-C	N[C]=O + Brc1[c]coc1	457.8
N-H	[NH]C(=O)c1cocc1Br + [H] (hydrogen atom)	472.0
C-H	NC(=O)c1co[c]c1Br + [H] (hydrogen atom)	509.1
C-H	NC(=O)c1[c]occ1Br + [H] (hydrogen atom)	509.2